## Proton affinities (calculated, isolated molecules, 298.15 K, ±0.6 kcal/mol)

### C=CC(OC=CC#N)OC(F)(F)F

| ion formed | atom | proton affinity (kcal/mol) |
| --- | --- | --- |
| C=CC(OC=CC#[NH+])OC(F)(F)F | N | 198.8 |

### C=CC(OC=CC(=C)C)c1ccc(OC)cc1

| ion formed | atom | proton affinity (kcal/mol) |
| --- | --- | --- |
| C=CC(OC=CC(=C)C)c1ccc([OH+]C)cc1 | O | 189.0 |